## Calculated enthalpies of isomers (isolated molecules, 298.15 K, from a machine-learned potential, ±0.3 kcal/mol)

### C12H17NO

{"isomer": "C=C[C@@H](CN)C[C@@H](C=C)c1ccco1", "enthalpy_above_the_lowest_of_these_kcal_per_mol": 1.1}
{"isomer": "C=C[C@@H](CN)C[C@H](C=C)c1ccco1", "enthalpy_above_the_lowest_of_these_kcal_per_mol": 0.0}

### C6H13N

{"isomer": "CC(C)C[C@@H]1CN1", "enthalpy_above_the_lowest_of_these_kcal_per_mol": 22.8}
{"isomer": "CC(C)C1CNC1", "enthalpy_above_the_lowest_of_these_kcal_per_mol": 22.1}
{"isomer": "CC[C@@]1(C)CCN1", "enthalpy_above_the_lowest_of_these_kcal_per_mol": 18.5}
{"isomer": "C1CCCNCC1", "enthalpy_above_the_lowest_of_these_kcal_per_mol": 7.1}
{"isomer": "CNC1CCCC1", "enthalpy_above_the_lowest_of_these_kcal_per_mol": 6.5}
{"isomer": "C[C@@H]1CCCNC1", "enthalpy_above_the_lowest_of_these_kcal_per_mol": 0.0}

### C13H20BFN4O2S

{"isomer": "OB(O)[C@@]12CN(CCCc3cscn3)[C@@H]3N[C@@]31[C@H](F)CCN2", "enthalpy_above_the_lowest_of_these_kcal_per_mol": 0.2}
{"isomer": "OB(O)[C@@]12CN(CCCc3cscn3)[C@@H]3N[C@@]31[C@@H](F)CCN2", "enthalpy_above_the_lowest_of_these_kcal_per_mol": 0.0}

### C9H14N2

{"isomer": "C/N=C(\\CC#N)CC1CCC1", "enthalpy_above_the_lowest_of_these_kcal_per_mol": 0.6}
{"isomer": "C/N=C(/CC#N)CC1CCC1", "enthalpy_above_the_lowest_of_these_kcal_per_mol": 0.0}

### C14H24FN

{"isomer": "CC(C)(C)N1CC[C@@]2(F)CC[C@@H]3CCC[C@@]312", "enthalpy_above_the_lowest_of_these_kcal_per_mol": 56.5}
{"isomer": "CC(C)(C)N1CC[C@@]2(F)CC[C@H]3CCC[C@]312", "enthalpy_above_the_lowest_of_these_kcal_per_mol": 18.3}
{"isomer": "CC(C)(C)N1CC[C@@]2(F)CC[C@H]3CCC[C@@]312", "enthalpy_above_the_lowest_of_these_kcal_per_mol": 11.7}
{"isomer": "CC(C)(C)N1CC[C@@]2(F)CC[C@@H]3CCC[C@]312", "enthalpy_above_the_lowest_of_these_kcal_per_mol": 0.0}

### C11H20FNO2

{"isomer": "CCO[C@@H]1CC[C@@H]2C[C@@H](F)C[C@@H](N)[C@@H]2O1", "enthalpy_above_the_lowest_of_these_kcal_per_mol": 6.9}
{"isomer": "CCO[C@@H]1CC[C@@H]2C[C@@H](F)C[C@H](N)[C@@H]2O1", "enthalpy_above_the_lowest_of_these_kcal_per_mol": 4.4}
{"isomer": "CCO[C@@H]1CC[C@H]2C[C@@H](F)C[C@H](N)[C@@H]2O1", "enthalpy_above_the_lowest_of_these_kcal_per_mol": 0.1}
{"isomer": "CCO[C@@H]1CC[C@H]2C[C@@H](F)C[C@@H](N)[C@@H]2O1", "enthalpy_above_the_lowest_of_these_kcal_per_mol": 0.0}

### C12H9NO4

{"isomer": "C#CC(=O)/C=C\\[C@@H](O)c1ccc([N+](=O)[O-])cc1", "enthalpy_above_the_lowest_of_these_kcal_per_mol": 0.6}
{"isomer": "C#CC(=O)/C=C/[C@@H](O)c1ccc([N+](=O)[O-])cc1", "enthalpy_above_the_lowest_of_these_kcal_per_mol": 0.0}

### C14H21ClN2O3

{"isomer": "CN/C(=N/O)[C@@](C)(Oc1ccco1)[C@H]1CCC[C@H](Cl)C1", "enthalpy_above_the_lowest_of_these_kcal_per_mol": 3.3}
{"isomer": "CN/C(=N/O)[C@@](C)(Oc1ccco1)[C@@H]1CCC[C@@H](Cl)C1", "enthalpy_above_the_lowest_of_these_kcal_per_mol": 2.4}
{"isomer": "CN/C(=N/O)[C@@](C)(Oc1ccco1)[C@@H]1CCC[C@H](Cl)C1", "enthalpy_above_the_lowest_of_these_kcal_per_mol": 1.4}
{"isomer": "CN/C(=N\\O)[C@@](C)(Oc1ccco1)[C@@H]1CCC[C@@H](Cl)C1", "enthalpy_above_the_lowest_of_these_kcal_per_mol": 0.0}